# Tautomeric equilibria, calculated (gas phase, 298.15 K, ±0.02 eV)

| tautomer A | tautomer B | ΔH (A to B) (eV) | ΔG (A to B) (eV) | B at equilibrium (%) |
| --- | --- | --- | --- | --- |
| COC1=C(O)OC(F)C1 | COC1CC(F)OC1=O | -1.112 | -1.090 | >99 |
| C=C(O)c1cc(F)nc(CN)c1 | CC(=O)c1cc(F)nc(CN)c1 | -0.463 | -0.480 | >99 |
| CC(O)=c1ncc(=C2CC2)cn1 | CC(=O)c1ncc(C2CC2)cn1 | -1.153 | -1.162 | >99 |
| C=C(O)c1ncc(C2CC2)cn1 | CC(=O)c1ncc(C2CC2)cn1 | -0.170 | -0.211 | >99 |